# Computed conformers (isolated molecules, atoms numbered as in the SMILES, hydrogens last, ±0.4 kJ/mol)

## CP(C)/C=C/C=C\C=C\Cc1ccccc1

conformer: shape | ΔE (kJ/mol)
1: C1-P2-C4-C5 22°; C4-C5-C6-C7 -179°; C6-C7-C8-C9 178°; C8-C9-C10-C11 -1°; C9-C10-C11-C12 -94° | 0.0
2: C1-P2-C4-C5 134°; C4-C5-C6-C7 -178°; C6-C7-C8-C9 179°; C8-C9-C10-C11 -2°; C9-C10-C11-C12 89° | 0.5
3: C1-P2-C4-C5 124°; C4-C5-C6-C7 178°; C6-C7-C8-C9 -179°; C8-C9-C10-C11 0°; C9-C10-C11-C12 92° | 0.6
4: C1-P2-C4-C5 -132°; C4-C5-C6-C7 179°; C6-C7-C8-C9 -178°; C8-C9-C10-C11 -117°; C9-C10-C11-C12 -116° | 2.0

## CP(C)/C=C/C=C/C=C/Cl

1: C1-P2-C4-C5 129°; C4-C5-C6-C7 179°; C6-C7-C8-C9 -180° | 0.0
2: C1-P2-C4-C5 -130°; C4-C5-C6-C7 180°; C6-C7-C8-C9 32° | 13.1
3: C1-P2-C4-C5 128°; C4-C5-C6-C7 3°; C6-C7-C8-C9 -179° | 13.5
4: C1-P2-C4-C5 20°; C4-C5-C6-C7 22°; C6-C7-C8-C9 -179° | 14.5
5: C1-P2-C4-C5 125°; C4-C5-C6-C7 30°; C6-C7-C8-C9 34° | 25.3